Isomers (computed, isolated molecules, 298.15 K, ±0.3 kcal/mol)

C17H22N2O3S:

| isomer | relative enthalpy (kcal/mol) |
| --- | --- |
| O=S(=O)(N[C@@H]1CC[C@H](CO)CCN1)c1ccc2ccccc2c1 | 0.0 |
| O=S(=O)(N[C@@H]1CC[C@@H](CO)CCN1)c1ccc2ccccc2c1 | 1.1 |

C5H8N2O:

| isomer | relative enthalpy (kcal/mol) |
| --- | --- |
| NC/N=C/C=C/C=O | 0.0 |
| NC/N=C/C=C\C=O | 2.9 |
| NC/N=C\C=C\C=O | 4.0 |
| NC/N=C\C=C/C=O | 7.1 |